# Tautomeric equilibria, computed (isolated molecules, 298.15 K, ±2 kJ/mol)

tautomer A: tautomer B, ΔH (A to B) (kJ/mol), ΔG (A to B) (kJ/mol)
COCOC(=O)NCNC(C)=O: COCOC(=O)NCN=C(C)O, 78, 79
COCOC(=O)NCNC(C)=O: COCOC(O)=NCN=C(C)O, 137, 140
COCOC(=O)NCNC(C)=O: C=C(O)NCN=C(O)OCOC, 191, 196
COCOC(=O)NCNC(C)=O: C=C(O)NCNC(=O)OCOC, 110, 112